**Bond strengths, calculated (gas phase, 298.15 K, some bonds left out, ±0.5 kcal/mol)**

**C=C(C)C(C)=O**

| bond | radicals formed | bond dissociation enthalpy (kcal/mol) |
| --- | --- | --- |
| C-C | C=[C]C(C)=O + [CH3] | 100.5 |
| C-C | C=[C]C + C[C]=O | 93.5 |
| C-C | C=C(C)[C]=O + [CH3] | 84.4 |
| C-H | [CH]=C(C)C(C)=O + [H] | 111.1 |
| C-H | [CH2]C(=C)C(C)=O + [H] | 89.9 |
| C-H | [CH2]C(=O)C(=C)C + [H] | 96.8 |

**C#CCc1ccc(OC(C)=O)cc1**

| bond | radicals formed | bond dissociation enthalpy (kcal/mol) |
| --- | --- | --- |
| C-C | [C]#C + [CH2]c1ccc(OC(C)=O)cc1 | 112.0 |
| C-C | C#C[CH2] + CC(=O)Oc1cc[c]cc1 | 91.5 |
| C-O | C#CCc1cc[c]cc1 + CC([O])=O | 100.5 |
| C-O | C#CCc1ccc([O])cc1 + C[C]=O | 75.3 |
| C-C | C#CCc1ccc(O[C]=O)cc1 + [CH3] | 93.5 |
| C-H | [C]#CCc1ccc(OC(C)=O)cc1 + [H] | 133.5 |
| C-H | C#C[CH]c1ccc(OC(C)=O)cc1 + [H] | 79.5 |
| C-H | C#CCc1[c]cc(OC(C)=O)cc1 + [H] | 112.8 |
| C-H | C#CCc1c[c]c(OC(C)=O)cc1 + [H] | 113.7 |
| C-H | C#CCc1ccc(OC([CH2])=O)cc1 + [H] | 99.0 |

**COC(=O)C1CCN(N)CC1**

| bond | radicals formed | bond dissociation enthalpy (kcal/mol) |
| --- | --- | --- |
| C-O | [CH3] + NN1CCC(C([O])=O)CC1 | 86.9 |
| C-O | C[O] + NN1CCC([C]=O)CC1 | 99.9 |
| C-C | CO[C]=O + NN1CC[CH]CC1 | 92.5 |
| N-N | COC(=O)C1CC[N]CC1 + [NH2] | 64.3 |
| C-H | [CH2]OC(=O)C1CCN(N)CC1 + [H] | 99.4 |
| C-H | COC(=O)[C]1CCN(N)CC1 + [H] | 90.9 |
| C-H | COC(=O)C1[CH]CN(N)CC1 + [H] | 100.8 |
| C-H | COC(=O)C1C[CH]N(N)CC1 + [H] | 92.5 |
| N-H | COC(=O)C1CCN([NH])CC1 + [H] | 81.4 |

**CCC(C)c1cccs1**

| bond | radicals formed | bond dissociation enthalpy (kcal/mol) |
| --- | --- | --- |
| C-C | [CH3] + [CH2]C(C)c1cccs1 | 90.5 |
| C-C | [CH2]C + C[CH]c1cccs1 | 73.5 |
| C-C | CC[CH]c1cccs1 + [CH3] | 74.7 |
| C-C | C[CH]CC + [c]1cccs1 | 107.1 |
| C-H | [CH2]CC(C)c1cccs1 + [H] | 101.5 |
| C-H | C[CH]C(C)c1cccs1 + [H] | 99.2 |
| C-H | CC[C](C)c1cccs1 + [H] | 83.9 |
| C-H | [CH2]C(CC)c1cccs1 + [H] | 101.9 |
| C-H | CCC(C)c1[c]ccs1 + [H] | 115.3 |
| C-H | CCC(C)c1c[c]cs1 + [H] | 115.2 |
| C-H | CCC(C)c1cc[c]s1 + [H] | 117.4 |

**O=[N+]([O-])C1CCNC1Cc1ccc2ncnnc2c1**

| bond | radicals formed | bond dissociation enthalpy (kcal/mol) |
| --- | --- | --- |
| C-C | O=[N+]([O-])C1[CH]NCC1 + [CH2]c1ccc2ncnnc2c1 | 67.5 |
| C-C | [CH2]C1NCCC1[N+](=O)[O-] + [c]1ccc2ncnnc2c1 | 105.6 |
| C-H | O=[N+]([O-])[C]1CCNC1Cc1ccc2ncnnc2c1 + [H] | 93.8 |
| C-H | O=[N+]([O-])C1[CH]CNC1Cc1ccc2ncnnc2c1 + [H] | 98.3 |
| C-H | O=[N+]([O-])C1C[CH]NC1Cc1ccc2ncnnc2c1 + [H] | 92.4 |
| N-H | O=[N+]([O-])C1CC[N]C1Cc1ccc2ncnnc2c1 + [H] | 93.7 |
| C-H | O=[N+]([O-])C1CCN[C]1Cc1ccc2ncnnc2c1 + [H] | 86.3 |
| C-H | O=[N+]([O-])C1CCNC1[CH]c1ccc2ncnnc2c1 + [H] | 88.2 |
| C-H | O=[N+]([O-])C1CCNC1Cc1[c]cc2ncnnc2c1 + [H] | 112.6 |
| C-H | O=[N+]([O-])C1CCNC1Cc1c[c]c2ncnnc2c1 + [H] | 115.2 |
| C-H | O=[N+]([O-])C1CCNC1Cc1ccc2n[c]nnc2c1 + [H] | 110.3 |
| C-H | O=[N+]([O-])C1CCNC1Cc1[c]c2nncnc2cc1 + [H] | 114.5 |

**BrC1CCN=N1**

| bond | radicals formed | bond dissociation enthalpy (kcal/mol) |
| --- | --- | --- |
| C-Br | [Br] + [CH]1CCN=N1 | 55.4 |
| C-H | Br[C]1CCN=N1 + [H] | 85.4 |
| C-H | BrC1[CH]CN=N1 + [H] | 96.6 |
| C-H | BrC1C[CH]N=N1 + [H] | 86.2 |